Conformers of CN(C)C(C)(C)CC=O (computed, isolated molecules, atoms numbered as in the SMILES, hydrogens last, ±0.004 eV):

{"conformer": "1", "shape": "C1-N2-C4-C5 -69°; N2-C4-C7-C8 -43°; C4-C7-C8-O9 130°", "delta_e_ev": 0.000}
{"conformer": "2", "shape": "C1-N2-C4-C5 62°; N2-C4-C7-C8 -177°; C4-C7-C8-O9 109°", "delta_e_ev": 0.061}
{"conformer": "3", "shape": "C1-N2-C4-C5 -76°; N2-C4-C7-C8 -178°; C4-C7-C8-O9 -4°", "delta_e_ev": 0.076}
{"conformer": "4", "shape": "C1-N2-C4-C5 43°; N2-C4-C7-C8 60°; C4-C7-C8-O9 87°", "delta_e_ev": 0.097}
{"conformer": "5", "shape": "C1-N2-C4-C5 -53°; N2-C4-C7-C8 85°; C4-C7-C8-O9 5°", "delta_e_ev": 0.153}